**Tautomeric equilibria, computed (isolated molecules, 298.15 K, machine-learned potential, ±0.7 kcal/mol)**

tautomer A: tautomer B, ΔH (A to B) (kcal/mol), ΔG (A to B) (kcal/mol)
CSc1cccc(C(=O)OCC(N)=O)c1: CSc1cccc(C(=O)OC=C(N)O)c1, 24.9, 24.1
CSc1cccc(C(=O)OCC(N)=O)c1: CSc1cccc(C(=O)OCC(=N)O)c1, 11.5, 11.1
CSc1cccc(C(=O)OCNC(C)=O)c1: CSc1cccc(C(=O)OCN=C(C)O)c1, 13.1, 14.2
CSc1cccc(C(=O)OCNC(C)=O)c1: C=C(O)NCOC(=O)c1cccc(SC)c1, 25.5, 25.9
CSc1cccc(C(=O)OCOC(C)=O)c1: C=C(O)OCOC(=O)c1cccc(SC)c1, 25.6, 26.8